Heats of reaction (computed, gas phase, 298.15 K, machine-learned potential, ±2 kJ/mol):

reaction: type, reaction enthalpy (kJ/mol)
NCC(O)N=O + methane (C) ⇌ CC(O)N=O + methylamine (CN): exchange of groups with methane, 20.8
NCC(O)N=O + methane (C) ⇌ ethylamine (CCN) + O=NCO: exchange of groups with methane, 34.3
NCC(O)N=O + chlorine (ClCl) ⇌ NC(Cl)C(O)N=O + hydrogen chloride (Cl): chlorination of a saturated carbon, -135.7
NCC(O)N=O + chlorine (ClCl) ⇌ NCC(O)(Cl)N=O + hydrogen chloride (Cl): chlorination of a saturated carbon, -133.3